Deprotonation enthalpies (computed, gas phase, 298.15 K, ±0.02 eV)

NC(=O)c1cc(Br)n[nH]1:

ion formed: atom, deprotonation enthalpy (eV)
- NC(=O)c1cc(Br)n[n-]1: N, 14.362
- [NH-]C(=O)c1cc(Br)n[nH]1: N, 14.847

NC(=O)c1cc(C(=O)O)[nH]n1:

- NC(=O)c1cc(C(=O)[O-])[nH]n1: O, 14.197
- NC(=O)c1cc(C(=O)O)[n-]n1: N, 14.419
- [NH-]C(=O)c1cc(C(=O)O)[nH]n1: N, 15.495

NC(=O)c1cc(C(F)(F)F)n[nH]1:

- NC(=O)c1cc(C(F)(F)F)n[n-]1: N, 14.217
- [NH-]C(=O)c1cc(C(F)(F)F)n[nH]1: N, 14.743

NC(=O)c1cc(C(N)=O)[nH]n1:

- NC(=O)c1cc(C(N)=O)[n-]n1: N, 14.342
- [NH-]C(=O)c1cc(C(N)=O)n[nH]1: N, 14.899
- [NH-]C(=O)c1cc(C(N)=O)[nH]n1: N, 15.530

NC(=O)c1cc(C2CC2)n[nH]1:

- NC(=O)c1cc(C2CC2)n[n-]1: N, 14.753
- [NH-]C(=O)c1cc(C2CC2)n[nH]1: N, 15.119

NC(=O)c1cc(CO)[nH]n1:

- NC(=O)c1cc(CO)[n-]n1: N, 14.538
- NC(=O)c1cc(C[O-])[nH]n1: O, 15.328
- [NH-]C(=O)c1cc(CO)[nH]n1: N, 15.687